Enthalpies of isomers, computed (gas phase, 298.15 K)

C8H17NO (±0.009 eV)

isomer	relative enthalpy (eV)
C[C@@H](CO)[C@@H]1CCCCN1	0.000
C[C@@H](CO)[C@H]1CCCCN1	0.010

C4H12NO2PSi (±0.018 eV)

isomer	relative enthalpy (eV)
CP(C)CO[SiH2]C(N)=O	0.000
C[Si](C)(C)[P@@H]C[N+](=O)[O-]	2.808

C16H16FNO3 (±0.04 eV)

isomer	relative enthalpy (eV)
O=C(O)[C@@H]1CC[C@H](OCc2cccc3cccnc23)[C@H]1F	0.000
CN(C)c1cccc(F)c1COc1cccc(C(=O)O)c1	0.570
C#C[C@@H]1C[C@H](F)[C@H](OCc2ccc3ncoc3c2)CCO1	3.187

C10H9NO5 (±0.03 eV)

isomer	relative enthalpy (eV)
O=C(Cc1ccccc1)OC(=O)C[N+](=O)[O-]	0.000
COc1ccc(C(=O)CC(=O)[N+](=O)[O-])cc1	0.934
COCC(=O)C(=O)c1ccc([N+](=O)[O-])cc1	1.369

C11H11F2N5O (±0.04 eV)

isomer	relative enthalpy (eV)
NCN(C(=O)C(F)(F)c1cc[nH]c1)c1ccncn1	0.000
FC(F)COc1ccnnc1CNc1ccnnc1	2.498

C7H6BrNO2 (±0.009 eV)

isomer	relative enthalpy (eV)
C#CC[C@@H]1C(=O)NC(=O)[C@H]1Br	0.000
C#CC[C@@H]1C(=O)NC(=O)[C@@H]1Br	0.033